**Calculated reaction enthalpies from bond strengths (isolated molecules, 298.15 K, bond dissociation enthalpies in kcal/mol, from a machine-learned potential, ±0.4 kcal/mol)**

CN=NCCF + [H][H] → CCN=NC + F; broken C-F in CN=NCCF 112.7, H-H in [H][H] 104.1; formed C-H in CCN=NC 102.3, F-H in F 136.3; ΔH 216.8 - 238.6 = -21.8 kcal/mol

O=[N+]([O-])C=CC1CO1 + S → SC=CC1CO1 + O=[NH+][O-]; broken C-N in O=[N+]([O-])C=CC1CO1 71.8, S-H in S 90.9; formed C-S in SC=CC1CO1 87.3, N-H in O=[NH+][O-] 70.4; ΔH 162.7 - 157.7 = 5.0 kcal/mol

CC(N)C(F)F + N → NN + CCC(F)F; broken N-C in CC(N)C(F)F 88.0, N-H in N 107.2; formed N-N in NN 65.4, C-H in CCC(F)F 101.1; ΔH 195.2 - 166.5 = 28.7 kcal/mol

NCC1CCCC1Cl + [H][H] → Cl + NCC1CCCC1; broken Cl-C in NCC1CCCC1Cl 84.4, H-H in [H][H] 104.1; formed Cl-H in Cl 103.0, C-H in NCC1CCCC1 96.4; ΔH 188.5 - 199.4 = -10.9 kcal/mol